Reaction thermochemistry, calculated (isolated molecules, 298.15 K, machine-learned potential, ±0.9 kcal/mol)

reaction: heat of reaction (kcal/mol), Gibbs energy of reaction (kcal/mol), log10 K
COC(=O)CC(=O)C=CCCc1ccccc1 + [H][H] = COC(=O)CC(O)C=CCCc1ccccc1: -14.4, -5.7, 4.1
COC(=O)CC(=O)C=CCCc1ccccc1 + ClCl = COC(=O)CC(=O)C=CCCc1ccc(Cl)cc1 + Cl: -29.4, -28.6, 20.9
COC(=O)CC(=O)C=CCCc1ccccc1 + O[N+](=O)[O-] = COC(=O)CC(=O)C=CCCc1cccc([N+](=O)[O-])c1 + O: -29.5, -28.0, 20.5
COC(=O)CC(=O)C=CCCc1ccccc1 + O = COC(=O)CC(=O)C(O)CCCc1ccccc1: -9.8, 2.0, -1.5